# Calculated electron affinities of radicals (gas phase, 298.15 K, from a machine-learned potential, ±0.02 eV)

| radical | anion | electron affinity (eV) |
| --- | --- | --- |
| COC(C)(O)CB([O])O | COC(C)(O)CB([O-])O | 3.471 |
| COC(C)([O])CC(C)=O | COC(C)([O-])CC(C)=O | 2.885 |
| COC(C)(O)[CH]C(C)=O | COC(C)(O)[CH-]C(C)=O | 2.545 |
| [CH2]C(=O)CC(C)(O)OC | [CH2-]C(=O)CC(C)(O)OC | 2.445 |
| COC(C)([O])Cc1ccccc1 | COC(C)([O-])Cc1ccccc1 | 2.656 |
| COC(C)([O])N(C)C | COC(C)([O-])N(C)C | 2.551 |
| COC(C)([O])NC(C)=O | COC(C)([O-])NC(C)=O | 3.313 |
| COC(C)(O)[N]C(C)=O | COC(C)(O)[N-]C(C)=O | 3.312 |
| [CH2]C(=O)NC(C)(O)OC | [CH2-]C(=O)NC(C)(O)OC | 2.188 |
| COC(C)([O])OC | COC(C)([O-])OC | 2.983 |
| [CH2]C(=O)OC(C)(O)OC | [CH2-]C(=O)OC(C)(O)OC | 2.324 |